## Calculated isomers (isolated molecules, 298.15 K)

### C3H6ClNS (±0.16 kcal/mol)

isomer	ΔH relative to the lowest isomer listed (kcal/mol)
SC/C=N\CCl	2.8
SC/C=N/CCl	0.0

### C16H27NO (±0.3 kcal/mol)

isomer	ΔH relative to the lowest isomer listed (kcal/mol)
C=C[C@H]1[C@H]2NCC[C@@H]2CCC[C@H]1C(=O)CC(C)C	2.8
C=C[C@H]1[C@H]2NCC[C@H]2CCC[C@@H]1C(=O)CC(C)C	2.0
C=C[C@H]1[C@H]2NCC[C@@H]2CCC[C@@H]1C(=O)CC(C)C	0.2
C=C[C@H]1[C@@H]2NCC[C@H]2CCC[C@H]1C(=O)CC(C)C	0.0

### C9H17F3OSi (±0.2 kcal/mol)

isomer	ΔH relative to the lowest isomer listed (kcal/mol)
C[Si](C)(C)[C@H]1CCO[C@H](C(F)(F)F)C1	2.4
C[Si](C)(C)[C@H]1CCO[C@@H](C(F)(F)F)C1	0.0

### C9H6BrCl (±0.5 kcal/mol)

isomer	ΔH relative to the lowest isomer listed (kcal/mol)
Clc1ccc(C#CCBr)cc1	0.1
Clc1ccc(C=C=CBr)cc1	0.0